Conformers of CC(=O)N[C@H]1CCN(C(F)(F)F)C(=O)C1, calculated (gas phase, atoms numbered as in the SMILES, hydrogens last, machine-learned potential, ±0.1 kcal/mol):

conformer: shape, energy above the lowest (kcal/mol)
1: C1-C2-N4-C5 174°; C2-N4-C5-C6 74°; C7-N8-C9-F10 -149°, 0.00
2: C1-C2-N4-C5 178°; C2-N4-C5-C6 72°; C7-N8-C9-F10 -150°, 0.03
3: C1-C2-N4-C5 -179°; C2-N4-C5-C6 75°; C7-N8-C9-F10 -91°, 0.52
4: C1-C2-N4-C5 175°; C2-N4-C5-C6 157°; C7-N8-C9-F10 30°, 1.48
5: C1-C2-N4-C5 -176°; C2-N4-C5-C6 -62°; C7-N8-C9-F10 149°, 1.77